Electron affinities of radicals, computed (gas phase, 298.15 K, ±0.5 kcal/mol)

| radical | anion | electron affinity (kcal/mol) |
| --- | --- | --- |
| C=Cc1nc(C[NH])co1 | C=Cc1nc(C[NH-])co1 | 23.7 |
| C=Cc1nc(C([NH])=O)co1 | C=Cc1nc(C([NH-])=O)co1 | 70.7 |
| C=Cc1nc(C([O])=O)co1 | C=Cc1nc(C(=O)[O-])co1 | 85.2 |